Conformers of COCN=[N+]=[N-] (computed, gas phase, atoms numbered as in the SMILES, hydrogens last, machine-learned potential, ±0.4 kJ/mol):

{"conformer": "1", "shape": "C1-O2-C3-N4 69°; O2-C3-N4-N5 66°", "relative_energy_kj_per_mol": 0.0}
{"conformer": "2", "shape": "C1-O2-C3-N4 -68°; O2-C3-N4-N5 98°", "relative_energy_kj_per_mol": 4.9}
{"conformer": "3", "shape": "C1-O2-C3-N4 180°; O2-C3-N4-N5 -60°", "relative_energy_kj_per_mol": 9.3}
{"conformer": "4", "shape": "C1-O2-C3-N4 -180°; O2-C3-N4-N5 180°", "relative_energy_kj_per_mol": 20.8}